# Computed bonds broken and formed (isolated molecules, 298.15 K, bond dissociation enthalpies in kJ/mol, from a machine-learned potential, ±2 kJ/mol)

C#CC(F)NC(=O)c1ccccc1 + hydrogen chloride, Cl -> C#CC(F)Cl + carbamoylbenzene, NC(=O)c1ccccc1
Broken: C-N in C#CC(F)NC(=O)c1ccccc1 364.1, Cl-H in hydrogen chloride, Cl 431.1
Formed: C-Cl in C#CC(F)Cl 297.2, N-H in carbamoylbenzene, NC(=O)c1ccccc1 461.9
ΔH = 795.2 - 759.1 = 36.1 kJ/mol